## Computed reaction energies (isolated molecules, 298.15 K, ±3 kJ/mol)

| reaction | type | heat of reaction (kJ/mol) |
| --- | --- | --- |
| COC(N)C(=O)NCc1ccccc1 + C -> CC(=O)NCc1ccccc1 + COCN | exchange of groups with methane | 22.9 |
| COC(N)C(=O)NCc1ccccc1 + ClCl -> COC(N)C(=O)NCc1cccc(Cl)c1 + Cl | chlorination of the aromatic ring | -123.7 |
| COC(N)C(=O)NCc1ccccc1 + ClCl -> COC(N)C(=O)NC(Cl)c1ccccc1 + Cl | chlorination of a saturated carbon | -124.3 |
| COC(N)C(=O)NCc1ccccc1 + C -> COC(C)N + O=CNCc1ccccc1 | exchange of groups with methane | 33.1 |
| CC(=O)Oc1cnccc1N + ClCl -> CC(=O)Oc1cnc(Cl)cc1N + Cl | chlorination of the aromatic ring | -127.9 |
| CC(=O)Oc1cnccc1N + O[N+](=O)[O-] -> CC(=O)Oc1cnc([N+](=O)[O-])cc1N + O | nitration of the aromatic ring with nitric acid | -121.7 |
| CC(=O)Oc1cnccc1N + ClCl -> Nc1ccncc1OC(=O)CCl + Cl | chlorination of a saturated carbon | -94.4 |
| CC(=O)Oc1cnccc1N + O -> CC(=O)O + Nc1ccncc1O | hydrolysis of the C(=O)-O bond | -7.6 |